**Effects of one substituent (calculated, isolated molecules, 298.15 K, ±2 kJ/mol)**

Bond dissociation enthalpy

substituent  molecule                        product                                  bond dissociation enthalpy (kJ/mol)
formyl       [N-]=[N+]=NC(=O)CC(O)CC=O       [N-]=[N+]=NC(=O)CC(O)[CH]C=O + [H]       386
aminomethyl  [N-]=[N+]=NC(=O)CC(O)CCN        [N-]=[N+]=NC(=O)CC(O)[CH]CN + [H]        417
tert-butyl   CC(C)(C)CC(O)CC(=O)N=[N+]=[N-]  CC(C)(C)[CH]C(O)CC(=O)N=[N+]=[N-] + [H]  417
carboxy      [N-]=[N+]=NC(=O)CC(O)CC(=O)O    [N-]=[N+]=NC(=O)CC(O)[CH]C(=O)O + [H]    400
phenyl       [N-]=[N+]=NC(=O)CC(O)Cc1ccccc1  [N-]=[N+]=NC(=O)CC(O)[CH]c1ccccc1 + [H]  389
H            CC(O)CC(=O)N=[N+]=[N-]          [CH2]C(O)CC(=O)N=[N+]=[N-] + [H]         431
ethyl        CCCC(O)CC(=O)N=[N+]=[N-]        CC[CH]C(O)CC(=O)N=[N+]=[N-] + [H]        418
acetyl       CC(=O)CC(O)CC(=O)N=[N+]=[N-]    CC(=O)[CH]C(O)CC(=O)N=[N+]=[N-] + [H]    397

substituent      molecule                         product                                  bond dissociation enthalpy (kJ/mol)
aminomethyl      C#Cc1cccc(C(=O)CCN)c1            C#Cc1cc[c]c(C(=O)CCN)c1 + [H]            470
ethynyl          C#CCC(=O)c1cccc(C#C)c1           C#CCC(=O)c1[c]ccc(C#C)c1 + [H]           472
chloro           C#Cc1cccc(C(=O)CCl)c1            C#Cc1cc[c]c(C(=O)CCl)c1 + [H]            471
acetoxy          C#Cc1cccc(C(=O)COC(C)=O)c1       C#Cc1cc[c]c(C(=O)COC(C)=O)c1 + [H]       469
tert-butyl       C#Cc1cccc(C(=O)CC(C)(C)C)c1      C#Cc1cc[c]c(C(=O)CC(C)(C)C)c1 + [H]      468
nitro            C#Cc1cccc(C(=O)C[N+](=O)[O-])c1  C#Cc1cc[c]c(C(=O)C[N+](=O)[O-])c1 + [H]  470
formyl           C#Cc1cccc(C(=O)CC=O)c1           C#Cc1cc[c]c(C(=O)CC=O)c1 + [H]           471
methyl           C#Cc1cccc(C(=O)CC)c1             C#Cc1cc[c]c(C(=O)CC)c1 + [H]             470
cyclopropyl      C#Cc1cccc(C(=O)CC2CC2)c1         C#Cc1cc[c]c(C(=O)CC2CC2)c1 + [H]         470
mercapto         C#Cc1cccc(C(=O)CS)c1             C#Cc1cc[c]c(C(=O)CS)c1 + [H]             469
vinyl            C#Cc1cccc(C(=O)CC=C)c1           C#Cc1cc[c]c(C(=O)CC=C)c1 + [H]           470
H                C#Cc1cccc(C(C)=O)c1              C#Cc1cc[c]c(C(C)=O)c1 + [H]              470
dimethylamino    C#Cc1cccc(C(=O)CN(C)C)c1         C#Cc1cc[c]c(C(=O)CN(C)C)c1 + [H]         469
cyano            C#Cc1cccc(C(=O)CC#N)c1           C#Cc1cc[c]c(C(=O)CC#N)c1 + [H]           470
hydroxy          C#Cc1cccc(C(=O)CO)c1             C#Cc1cc[c]c(C(=O)CO)c1 + [H]             471
carbamoyl        C#Cc1cccc(C(=O)CC(N)=O)c1        C#Cc1cc[c]c(C(=O)CC(N)=O)c1 + [H]        471
acetamido        C#Cc1cccc(C(=O)CNC(C)=O)c1       C#Cc1cc[c]c(C(=O)CNC(C)=O)c1 + [H]       471
methoxycarbonyl  C#Cc1cccc(C(=O)CC(=O)OC)c1       C#Cc1cc[c]c(C(=O)CC(=O)OC)c1 + [H]       471
methoxy          C#Cc1cccc(C(=O)COC)c1            C#Cc1cc[c]c(C(=O)COC)c1 + [H]            470
acetyl           C#Cc1cccc(C(=O)CC(C)=O)c1        C#Cc1cc[c]c(C(=O)CC(C)=O)c1 + [H]        473

Proton affinity

substituent      molecule                      product                       proton affinity (kJ/mol)
isopropyl        CC(C)c1ccc(Cl)cn1             CC(C)c1ccc(Cl)c[nH+]1         931
H                3-chloropyridine, Clc1cccnc1  Clc1ccc[nH+]c1                907
cyano            N#Cc1ccc(Cl)cn1               N#Cc1ccc(Cl)c[nH+]1           851
phenyl           Clc1ccc(-c2ccccc2)nc1         Clc1ccc(-c2ccccc2)[nH+]c1     934
carboxy          O=C(O)c1ccc(Cl)cn1            O=C(O)c1ccc(Cl)c[nH+]1        894
cyclopropyl      Clc1ccc(C2CC2)nc1             Clc1ccc(C2CC2)[nH+]c1         936
dimethylamino    CN(C)c1ccc(Cl)cn1             CN(C)c1ccc(Cl)c[nH+]1         952
methylthio       CSc1ccc(Cl)cn1                CSc1ccc(Cl)c[nH+]1            915
aminomethyl      NCc1ccc(Cl)cn1                NCc1ccc(Cl)c[nH+]1            957
ethynyl          C#Cc1ccc(Cl)cn1               C#Cc1ccc(Cl)c[nH+]1           910
nitro            O=[N+]([O-])c1ccc(Cl)cn1      O=[N+]([O-])c1ccc(Cl)c[nH+]1  853
methylsulfonyl   CS(=O)(=O)c1ccc(Cl)cn1        CS(=O)(=O)c1ccc(Cl)c[nH+]1    880
methoxycarbonyl  COC(=O)c1ccc(Cl)cn1           COC(=O)c1ccc(Cl)c[nH+]1       922
benzyl           Clc1ccc(Cc2ccccc2)nc1         Clc1ccc(Cc2ccccc2)[nH+]c1     948
hydroxy          Oc1ccc(Cl)cn1                 Oc1ccc(Cl)c[nH+]1             890
methoxy          COc1ccc(Cl)cn1                COc1ccc(Cl)c[nH+]1            911
hydroxymethyl    OCc1ccc(Cl)cn1                OCc1ccc(Cl)c[nH+]1            932
trifluoromethyl  FC(F)(F)c1ccc(Cl)cn1          FC(F)(F)c1ccc(Cl)c[nH+]1      866
tert-butyl       CC(C)(C)c1ccc(Cl)cn1          CC(C)(C)c1ccc(Cl)c[nH+]1      938
ethyl            CCc1ccc(Cl)cn1                CCc1ccc(Cl)c[nH+]1            928